Distorted molecules, calculated positions (Å) and forces (meV/Å, ±9). Atoms in the order of the SMILES, hydrogens last

CS(=O)(=O)CC(=O)SCCl

Energy above the relaxed shape: 1450 meV

Positions:
C1 1.125 -1.803 1.450
S2 1.836 -0.359 0.735
O3 1.421 0.996 1.706
O4 3.204 -0.634 0.415
C5 0.983 -0.173 -0.830
C6 -0.463 0.220 -0.635
O7 -1.282 -0.525 -0.156
S8 -0.811 1.866 -1.167
C9 -2.558 1.904 -0.791
Cl10 -3.571 1.254 -2.098
H11 1.351 -2.658 0.819
H12 1.607 -1.907 2.419
H13 0.054 -1.658 1.557
H14 1.043 -1.120 -1.364
H15 1.559 0.585 -1.359
H16 -2.733 1.303 0.095
H17 -2.837 2.939 -0.632

Forces:
C1 -154 109 343
S2 -1682 5186 3662
O3 1604 -5792 -4179
O4 292 109 67
C5 -63 272 57
C6 -186 137 80
O7 81 -32 -37
S8 35 -42 7
C9 -5 -27 -11
Cl10 -7 1 1
H11 63 69 -103
H12 -32 18 -17
H13 -1 29 2
H14 46 -57 89
H15 -4 3 35
H16 4 7 3
H17 7 6 2

F/C=C\C1CC1

Energy above the relaxed shape: 4829 meV

Positions:
F1 -1.202 0.345 1.442
C2 -1.480 1.054 0.407
C3 -0.813 0.847 -0.761
C4 0.468 -0.002 -0.546
C5 0.488 -1.277 0.200
C6 1.544 -0.150 0.442
H7 -2.503 1.737 0.482
H8 -1.370 1.210 -1.610
H9 0.820 -0.060 -1.785
H10 -0.233 -1.583 0.881
H11 1.182 -2.081 -0.671
H12 1.100 0.361 1.368
H13 2.308 -0.233 0.053

Forces:
F1 545 -483 2682
C2 -3592 2608 -3696
C3 182 -12 4462
C4 -1896 516 -7641
C5 5472 -1924 -5250
C6 -16829 2163 8533
H7 2753 -2004 45
H8 1074 86 -597
H9 -391 -357 3673
H10 -719 -645 913
H11 -2857 1558 3268
H12 2420 -362 -1017
H13 13837 -1142 -5375

CC(C)(C)[C@H](N)C(=O)O

Energy above the relaxed shape: 8760 meV

Positions:
C1 0.577 1.418 -0.844
C2 -0.340 0.097 -0.576
C3 -1.821 0.804 -0.482
C4 -0.265 -1.095 -1.390
C5 -0.128 -0.311 0.968
N6 -0.155 1.102 1.924
C7 1.259 -0.958 0.944
O8 2.157 -0.338 1.166
O9 1.187 -2.241 1.148
H10 1.687 1.205 -0.699
H11 0.436 1.703 -2.011
H12 0.169 2.207 -0.435
H13 -1.953 1.357 0.100
H14 -2.015 0.682 -1.587
H15 -2.389 -0.349 -0.367
H16 0.883 -1.273 -1.516
H17 -0.382 -0.731 -2.441
H18 -0.640 -1.970 -0.983
H19 -0.804 -0.841 1.249
H20 -0.226 0.415 2.650
H21 0.873 1.336 1.637
H22 2.267 -2.513 0.987

Forces:
C1 2075 -5861 -5822
C2 -1548 5215 5122
C3 3972 -22683 -18313
C4 4719 2078 -3397
C5 8073 8653 -5618
N6 1899 -3060 -4034
C7 -9444 -2017 2410
O8 9429 5515 357
O9 4536 -3875 -1844
H10 -1499 696 62
H11 486 -926 2273
H12 -1557 3742 2899
H13 -3747 15105 14865
H14 -567 2333 1013
H15 573 3308 825
H16 -1498 -179 487
H17 -1125 -1204 467
H18 -1401 -1506 166
H19 -7888 -6360 3299
H20 830 841 1940
H21 -2128 -378 1831
H22 -4192 564 1009

CP(C)CC(=C=O)CCO

Energy above the relaxed shape: 6981 meV

Positions:
C1 -2.381 -1.316 1.565
P2 -1.497 0.143 0.196
C3 -1.693 -0.835 -1.507
C4 0.342 -0.792 0.555
C5 1.456 -0.228 -0.494
C6 1.526 -0.958 -1.582
O7 1.999 -1.310 -2.485
C8 2.228 1.011 0.034
C9 1.578 2.257 -0.049
O10 0.675 2.567 1.122
H11 -2.090 -0.780 2.419
H12 -3.413 -0.814 1.272
H13 -2.334 -2.225 1.277
H14 -1.178 -0.403 -2.133
H15 -2.609 -0.407 -1.591
H16 -1.719 -1.774 -1.235
H17 0.688 -0.487 1.559
H18 0.134 -1.937 0.381
H19 2.984 1.031 -0.668
H20 2.525 0.691 1.056
H21 2.173 3.110 0.144
H22 1.024 2.392 -0.855
H23 -0.300 1.955 0.776

Forces:
C1 -3162 10392 -2385
P2 2535 -4364 898
C3 -3867 1924 7727
C4 -257 706 -2062
C5 -4076 -1315 3915
C6 -1787 6437 9484
O7 3970 -5338 -10693
C8 -168 -4523 -66
C9 -1171 2978 5618
O10 -4095 -3709 -2647
H11 657 -548 1499
H12 1426 -1668 1017
H13 980 -6108 -1394
H14 5947 3374 -6392
H15 -3393 302 -1115
H16 303 -4810 509
H17 -320 -634 -342
H18 410 2247 692
H19 2572 289 -882
H20 255 670 -704
H21 1542 532 -640
H22 -2157 520 -3945
H23 3859 2648 1908